Isomers of C16H17FN2O2, computed (isolated molecules, 298.15 K, ±1.3 kJ/mol)

| isomer | relative enthalpy (kJ/mol) |
| --- | --- |
| C#C[C@@H]1C[C@H]2C[C@H](C(N)=O)C[C@@]21[C@@H](O)c1cc(F)ccn1 | 117 |
| C#C[C@@H]1C[C@H]2C[C@@H](C(N)=O)C[C@@]21[C@@H](O)c1cc(F)ccn1 | 108 |
| C#C[C@@H]1C[C@H]2C[C@@H](C(N)=O)C[C@]21[C@H](O)c1cc(F)ccn1 | 9 |
| C#C[C@@H]1C[C@@H]2C[C@@H](C(N)=O)C[C@@]21[C@H](O)c1cc(F)ccn1 | 0 |